Enthalpies of isomers, computed (gas phase, 298.15 K)

C13H17BBrN3O4 (±1.3 kJ/mol)

{"isomer": "OB(O)[C@]12CC[C@H](Br)C[C@H](Oc3ncc4c(n3)CCO4)[C@H]1N2", "relative_enthalpy_kj_per_mol": 0.0}
{"isomer": "OB(O)[C@]12CC[C@H](Br)C[C@@H](Oc3ncc4c(n3)CCO4)[C@@H]1N2", "relative_enthalpy_kj_per_mol": 64.8}

C9H15F3OSi (±1 kJ/mol)

{"isomer": "C[Si](C)(C)/C=C(\\OC(F)(F)F)C1CC1", "relative_enthalpy_kj_per_mol": 0.0}
{"isomer": "C[Si](C)(C)/C=C(/OC(F)(F)F)C1CC1", "relative_enthalpy_kj_per_mol": 10.2}

C2H7BO2Si (±1.2 kJ/mol)

{"isomer": "OB(O)/C=C/[SiH3]", "relative_enthalpy_kj_per_mol": 0.0}
{"isomer": "O=C(O)CB[SiH3]", "relative_enthalpy_kj_per_mol": 287.2}

C7H7F2NO (±2 kJ/mol)

{"isomer": "CC(=O)n1ccc(C(F)F)c1", "relative_enthalpy_kj_per_mol": 0.0}
{"isomer": "FC(F)COc1ccccn1", "relative_enthalpy_kj_per_mol": 25.7}
{"isomer": "C=C(CO/C=C/C#N)C(F)F", "relative_enthalpy_kj_per_mol": 173.9}

C14H11ClOS (±1.1 kJ/mol)

{"isomer": "O=C[C@H](/C=C/c1cccs1)c1ccc(Cl)cc1", "relative_enthalpy_kj_per_mol": 0.0}
{"isomer": "O=C[C@H](/C=C\\c1cccs1)c1ccc(Cl)cc1", "relative_enthalpy_kj_per_mol": 6.6}

C16H29NS (±1.2 kJ/mol)

{"isomer": "C1CCN[C@]23CCCCS[C@H]2CCCC[C@H]3CC1", "relative_enthalpy_kj_per_mol": 0.0}
{"isomer": "C1CCN[C@]23CCCCS[C@@H]2CCCC[C@H]3CC1", "relative_enthalpy_kj_per_mol": 1.3}
{"isomer": "C1CCN[C@]23CCCCS[C@H]2CCCC[C@@H]3CC1", "relative_enthalpy_kj_per_mol": 5.9}
{"isomer": "C1CCN[C@]23CCCCS[C@@H]2CCCC[C@@H]3CC1", "relative_enthalpy_kj_per_mol": 14.8}